**Bond strengths (computed, isolated molecules, 298.15 K, ±0.02 eV)**

[N-]=[N+]=CCc1ccccc1:

bond,radicals formed,bond dissociation enthalpy (eV)
C-C,[CH]=[N+]=[N-] + [CH2]c1ccccc1,3.182
C-C,[CH2]C=[N+]=[N-] + [c]1ccccc1,3.639
C-H,[N-]=[N+]=[C]Cc1ccccc1 + [H],4.133
C-H,[N-]=[N+]=C[CH]c1ccccc1 + [H],3.195
C-H,[N-]=[N+]=CCc1[c]cccc1 + [H],4.883
C-H,[N-]=[N+]=CCc1c[c]ccc1 + [H],4.881
C-H,[N-]=[N+]=CCc1cc[c]cc1 + [H],4.896

CSc1nc(C=O)co1:

bond,radicals formed,bond dissociation enthalpy (eV)
C-S,[CH3] + O=Cc1coc([S])n1,3.035
C-S,C[S] + O=Cc1co[c]n1,4.111
C-C,CSc1n[c]co1 + [CH]=O,4.528
C-H,[CH2]Sc1nc(C=O)co1 + [H],4.180
C-H,CSc1nc([C]=O)co1 + [H],3.971
C-H,CSc1nc(C=O)[c]o1 + [H],5.315

CC(=O)NC(C)CCC(N)=O:

bond,radicals formed,bond dissociation enthalpy (eV)
C-C,[CH3] + CC(CCC(N)=O)N[C]=O,3.861
C-N,C[C]=O + CC([NH])CCC(N)=O,4.313
C-N,CC([NH])=O + C[CH]CCC(N)=O,4.321
C-C,CC(=O)N[CH]CCC(N)=O + [CH3],3.611
C-C,C[CH]NC(C)=O + [CH2]CC(N)=O,3.778
C-C,[CH2]C(C)NC(C)=O + [CH2]C(N)=O,3.917
C-C,[CH2]CC(C)NC(C)=O + N[C]=O,3.935
C-N,CC(=O)NC(C)CC[C]=O + [NH2],4.381
C-H,[CH2]C(=O)NC(C)CCC(N)=O + [H],4.229
N-H,CC(=O)[N]C(C)CCC(N)=O + [H],4.742
C-H,C[C](CCC(N)=O)NC(C)=O + [H],4.112
C-H,[CH2]C(CCC(N)=O)NC(C)=O + [H],4.385
C-H,CC(=O)NC(C)[CH]CC(N)=O + [H],4.322
C-H,CC(=O)NC(C)C[CH]C(N)=O + [H],4.090
N-H,CC(=O)NC(C)CCC([NH])=O + [H],4.858